# Tautomers, calculated (gas phase, 298.15 K, ±0.011 to 0.03 eV)

tautomer A	tautomer B	ΔH (A to B) (eV)	ΔG (A to B) (eV)
N=C(O)c1cccc(C(=O)C[N+](=O)[O-])c1	NC(=O)c1cccc(C(=O)C[N+](=O)[O-])c1	-0.544	-0.549
NC(=O)c1cccc(C(=O)C=[N+]([O-])O)c1	NC(=O)c1cccc(C(=O)C[N+](=O)[O-])c1	-0.140	-0.177
N=C(O)c1cccc(C(O)=C[N+](=O)[O-])c1	NC(=O)c1cccc(C(=O)C[N+](=O)[O-])c1	-0.498	-0.545
N=C(O)c1cccc(C(O)=C=[N+]([O-])O)c1	NC(=O)c1cccc(C(=O)C[N+](=O)[O-])c1	-2.583	-2.564
CCCNC(O)=C(N)OC(C)=O	CCCNC(=O)C(N)OC(C)=O	-1.258	-1.236
C=C(O)OC(=N)C(O)NCCC	CCCNC(=O)C(N)OC(C)=O	-1.928	-1.929
CCCNC(O)C(=N)OC(C)=O	CCCNC(=O)C(N)OC(C)=O	-0.982	-0.940
C=C(O)OC(N)=C(O)NCCC	CCCNC(=O)C(N)OC(C)=O	-2.333	-2.327
CCC(C)=O	C=C(O)CC	0.519	0.568
CC=C(C)O	C=C(O)CC	0.051	0.090
C=C(O)C1CCCC1C(C)=O	CC(=O)C1CCCC1C(C)=O	-0.473	-0.511
CC(O)=C1CCCC1=C(C)O	CC(=O)C1CCCC1C(C)=O	-0.719	-0.744
CC(=O)C1CCCC1=C(C)O	CC(=O)C1CCCC1C(C)=O	-0.324	-0.378
C=C(O)C1CCCC1=C(C)O	CC(=O)C1CCCC1C(C)=O	-0.849	-0.908
COC(O)=CCc1cccc(C(=O)O)c1	COC(=O)CCc1cccc(C(=O)O)c1	-1.111	-1.103
O=CCC(=O)CCF	O=CCC(O)=CCF	0.370	0.382
O=CC=C(O)CCF	O=CCC(O)=CCF	0.559	0.518
OC=CC(O)=CCF	O=CCC(O)=CCF	-0.071	-0.101
O=C(C=CO)CCF	O=CCC(O)=CCF	0.581	0.554
C=C(O)c1ccncc1C(=O)O	CC(=O)c1ccncc1C(=O)O	-0.418	-0.462
OC=C1CCCCC1CO	O=CC1CCCCC1CO	-0.301	-0.333
O=C1OC(O)=CC1[SiH3]	O=C1CC([SiH3])C(=O)O1	-0.867	-0.861
O=C1CC([SiH3])=C(O)O1	O=C1CC([SiH3])C(=O)O1	-0.741	-0.749
O=C1OC=C(Cl)C1Cl	Oc1occ(Cl)c1Cl	0.360	0.362
O=[N+]([O-])C1N=NC(C(O)=Nc2ccccc2Cl)=N1	O=C(Nc1ccccc1Cl)c1nnc([N+](=O)[O-])[nH]1	-1.853	-1.831
O=[N+]([O-])C1=NC(=C(O)Nc2ccccc2Cl)N=N1	O=C(Nc1ccccc1Cl)c1nnc([N+](=O)[O-])[nH]1	-0.757	-0.767
O=[N+]([O-])c1nc(C(O)=Nc2ccccc2Cl)n[nH]1	O=C(Nc1ccccc1Cl)c1nnc([N+](=O)[O-])[nH]1	-0.591	-0.590
O=C(Nc1ccccc1Cl)c1nc([N+](=O)[O-])n[nH]1	O=C(Nc1ccccc1Cl)c1nnc([N+](=O)[O-])[nH]1	0.213	0.211
C=C(O)Nc1cnc([N+](=O)[O-])nc1	CC(=O)Nc1cnc([N+](=O)[O-])nc1	-1.021	-1.048